Conformers (calculated, isolated molecules, atoms numbered as in the SMILES, hydrogens last, machine-learned potential, ±0.4 kJ/mol)

CC(C)(C)[C@H]1C[C@H](C[C@@H]2CCCO2)N[C@H]1CCCO:

| conformer | shape | ΔE (kJ/mol) |
| --- | --- | --- |
| 1 | C1-C2-C5-C6 68°; C6-C7-C8-C9 -167°; C7-C8-C9-C10 -166°; N14-C15-C16-C17 -45°; C15-C16-C17-C18 -51°; hydrogen bond N14-H···O13 2.20 Å; hydrogen bond O19-H···N14 1.91 Å | 0.0 |
| 2 | C1-C2-C5-C6 -40°; C6-C7-C8-C9 -53°; C7-C8-C9-C10 -79°; N14-C15-C16-C17 -82°; C15-C16-C17-C18 52°; hydrogen bond O19-H···N14 1.94 Å | 2.9 |
| 3 | C1-C2-C5-C6 -53°; C6-C7-C8-C9 69°; C7-C8-C9-C10 -180°; N14-C15-C16-C17 -53°; C15-C16-C17-C18 88° | 10.7 |
| 4 | C1-C2-C5-C6 -53°; C6-C7-C8-C9 76°; C7-C8-C9-C10 -73°; N14-C15-C16-C17 -57°; C15-C16-C17-C18 -172° | 14.2 |
| 5 | C1-C2-C5-C6 67°; C6-C7-C8-C9 163°; C7-C8-C9-C10 57°; N14-C15-C16-C17 -62°; C15-C16-C17-C18 -89° | 15.6 |

CC(C)(C)[C@@H]1C[C@H](CN)C1:

| conformer | shape | ΔE (kJ/mol) |
| --- | --- | --- |
| 1 | C1-C2-C5-C6 54°; C6-C7-C8-N9 -171°; C7-C8-N9-H26 58° | 0.0 |
| 2 | C1-C2-C5-C6 55°; C6-C7-C8-N9 -174°; C7-C8-N9-H26 179° | 0.3 |
| 3 | C1-C2-C5-C6 54°; C6-C7-C8-N9 -52°; C7-C8-N9-H26 -168° | 1.9 |
| 4 | C1-C2-C5-C6 -66°; C6-C7-C8-N9 -53°; C7-C8-N9-H26 59° | 2.2 |

CC(C)(C)[C@H]1C[C@H](CO)[C@@]2(Br)SC[C@H](CCC(=O)c3cnon3)[C@@H]12:

| conformer | shape | ΔE (kJ/mol) |
| --- | --- | --- |
| 1 | C1-C2-C5-C6 60°; C6-C7-C8-O9 -65°; C7-C8-O9-H40 -81°; C13-C14-C15-C16 173°; C14-C15-C16-C17 -67° | 0.0 |
| 2 | C1-C2-C5-C6 174°; C6-C7-C8-O9 -65°; C7-C8-O9-H40 -81°; C13-C14-C15-C16 -172°; C14-C15-C16-C17 -46° | 4.0 |
| 3 | C1-C2-C5-C6 177°; C6-C7-C8-O9 53°; C7-C8-O9-H40 168°; C13-C14-C15-C16 75°; C14-C15-C16-C17 71° | 5.3 |
| 4 | C1-C2-C5-C6 -64°; C6-C7-C8-O9 68°; C7-C8-O9-H40 -176°; C13-C14-C15-C16 -56°; C14-C15-C16-C17 -176° | 10.2 |
| 5 | C1-C2-C5-C6 56°; C6-C7-C8-O9 65°; C7-C8-O9-H40 70°; C13-C14-C15-C16 71°; C14-C15-C16-C17 179° | 11.3 |

CC(C)(C)[C@H]1C[C@H](CO)[C@@]2(Br)SC[C@@H](CCC(=O)c3cnon3)[C@@H]12:

| conformer | shape | ΔE (kJ/mol) |
| --- | --- | --- |
| 1 | C1-C2-C5-C6 177°; C6-C7-C8-O9 -179°; C7-C8-O9-H40 78°; C13-C14-C15-C16 -83°; C14-C15-C16-C17 179° | 0.0 |
| 2 | C1-C2-C5-C6 59°; C6-C7-C8-O9 -179°; C7-C8-O9-H40 78°; C13-C14-C15-C16 -83°; C14-C15-C16-C17 166° | 0.6 |
| 3 | C1-C2-C5-C6 179°; C6-C7-C8-O9 179°; C7-C8-O9-H40 77°; C13-C14-C15-C16 -61°; C14-C15-C16-C17 -64° | 1.8 |
| 4 | C1-C2-C5-C6 59°; C6-C7-C8-O9 63°; C7-C8-O9-H40 66°; C13-C14-C15-C16 -84°; C14-C15-C16-C17 176° | 6.4 |
| 5 | C1-C2-C5-C6 -63°; C6-C7-C8-O9 177°; C7-C8-O9-H40 156°; C13-C14-C15-C16 -92°; C14-C15-C16-C17 58° | 10.6 |